Calculated positions (Å) and forces (eV/Å, ±0.009), distorted molecules. Atoms in the order of the SMILES, hydrogens last

# COC(=O)C1=NOCC1

Energy above the relaxed shape: 1.397 eV

| atom | x (Å) | y (Å) | z (Å) | Fx (eV/Å) | Fy (eV/Å) | Fz (eV/Å) |
| --- | --- | --- | --- | --- | --- | --- |
| C1 | -1.313 | -0.253 | 2.935 | 0.123 | -1.037 | -0.536 |
| O2 | -0.206 | -0.271 | 1.872 | -2.332 | 0.255 | 2.491 |
| C3 | -0.732 | -0.018 | 0.694 | 4.328 | -0.250 | -1.511 |
| O4 | -1.838 | 0.112 | 0.335 | -3.259 | 0.341 | 0.054 |
| C5 | 0.376 | 0.066 | -0.345 | -4.958 | 0.553 | -0.854 |
| N6 | 1.552 | -0.007 | -0.063 | 5.144 | -0.532 | 2.024 |
| O7 | 2.347 | 0.091 | -1.205 | 0.508 | 0.087 | 1.867 |
| C8 | 1.479 | -0.046 | -2.279 | 0.967 | 8.041 | -1.570 |
| C9 | 0.132 | 0.324 | -1.802 | -2.424 | -2.249 | -0.308 |
| H10 | -0.808 | -0.455 | 3.928 | -0.575 | 0.096 | -1.481 |
| H11 | -1.807 | 0.745 | 2.944 | 0.494 | -0.790 | -0.138 |
| H12 | -2.084 | -1.064 | 2.619 | 1.430 | 1.455 | 0.822 |
| H13 | 1.651 | -0.895 | -2.690 | 0.250 | -5.971 | -2.505 |
| H14 | 1.892 | 0.737 | -3.049 | -0.895 | -1.318 | 1.067 |
| H15 | -0.660 | -0.358 | -2.230 | 0.801 | 0.462 | 0.603 |
| H16 | -0.285 | 1.289 | -1.999 | 0.398 | 0.855 | -0.027 |

# C=CCc1cccc(CC(F)(F)F)c1

Energy above the relaxed shape: 7.051 eV

| atom | x (Å) | y (Å) | z (Å) | Fx (eV/Å) | Fy (eV/Å) | Fz (eV/Å) |
| --- | --- | --- | --- | --- | --- | --- |
| C1 | 0.423 | -2.314 | -1.801 | -8.205 | -10.505 | -16.153 |
| C2 | -0.889 | -2.223 | -2.178 | 5.518 | 5.233 | 10.869 |
| C3 | -1.811 | -1.536 | -1.152 | 1.608 | 1.416 | -0.615 |
| C4 | -1.067 | -0.977 | 0.021 | -0.497 | 6.917 | -3.866 |
| C5 | -0.967 | -1.382 | 1.248 | -0.010 | -2.184 | -0.986 |
| C6 | -0.240 | -0.657 | 2.128 | -0.754 | -6.960 | 7.542 |
| C7 | 0.285 | 0.485 | 2.113 | 2.474 | 5.357 | -1.617 |
| C8 | 0.130 | 1.120 | 0.839 | 1.348 | 4.036 | 1.658 |
| C9 | 0.668 | 2.530 | 0.612 | -0.352 | 1.458 | 4.888 |
| C10 | 2.043 | 2.457 | 0.092 | -0.442 | 5.105 | -2.188 |
| F11 | 2.021 | 2.003 | -1.145 | 0.747 | -1.176 | -0.056 |
| F12 | 2.495 | 3.896 | -0.193 | -0.587 | -2.893 | 1.263 |
| F13 | 2.911 | 1.908 | 0.863 | 0.779 | -0.549 | 0.049 |
| C14 | -0.573 | 0.663 | -0.146 | -2.330 | -7.631 | -1.153 |
| H15 | 0.902 | -1.832 | -1.283 | 8.360 | 8.648 | 10.295 |
| H16 | 1.068 | -2.839 | -2.807 | -1.476 | 1.323 | 3.375 |
| H17 | -1.373 | -2.610 | -2.840 | -4.463 | -4.766 | -8.020 |
| H18 | -2.415 | -0.732 | -1.578 | 0.419 | 0.348 | -0.458 |
| H19 | -2.584 | -2.125 | -0.812 | -1.427 | -2.168 | 0.819 |
| H20 | -1.166 | -2.409 | 1.394 | -0.551 | -0.890 | 0.865 |
| H21 | -0.122 | -1.274 | 3.131 | -0.108 | 1.370 | -1.711 |
| H22 | 0.867 | 0.943 | 2.922 | -0.393 | -0.289 | -0.480 |
| H23 | 0.697 | 3.124 | 1.708 | 0.305 | -1.640 | -2.686 |
| H24 | 0.020 | 3.210 | 0.076 | 0.163 | -0.352 | -0.753 |
| H25 | -0.681 | 1.042 | -1.119 | -0.127 | 0.792 | -0.880 |

# C#CCC(=O)CC(=O)C(C)C

Energy above the relaxed shape: 3.469 eV

| atom | x (Å) | y (Å) | z (Å) | Fx (eV/Å) | Fy (eV/Å) | Fz (eV/Å) |
| --- | --- | --- | --- | --- | --- | --- |
| C1 | -0.430 | 1.748 | 2.475 | 4.560 | -4.880 | 0.235 |
| C2 | 0.439 | 0.814 | 2.511 | -5.454 | 6.445 | 0.289 |
| C3 | 1.368 | -0.215 | 2.557 | 0.009 | 0.093 | -8.469 |
| C4 | 0.800 | -1.497 | 1.906 | -5.711 | 12.430 | -5.098 |
| O5 | 1.119 | -2.502 | 2.136 | 5.399 | -14.090 | 4.375 |
| C6 | -0.264 | -1.387 | 0.748 | 4.398 | 6.676 | 0.287 |
| C7 | 0.361 | -0.589 | -0.507 | 3.174 | 0.292 | 1.633 |
| O8 | 1.598 | -0.329 | -0.569 | -3.371 | -0.792 | 0.173 |
| C9 | -0.585 | -0.130 | -1.555 | -0.822 | 0.071 | -1.175 |
| C10 | -1.213 | 1.274 | -1.178 | 3.257 | -4.654 | 6.693 |
| C11 | 0.110 | -0.073 | -2.950 | -0.923 | 0.358 | 1.100 |
| H12 | -0.953 | 2.642 | 2.559 | -0.689 | 0.763 | -0.060 |
| H13 | 1.663 | -0.488 | 3.418 | 2.572 | -1.533 | 6.230 |
| H14 | 2.205 | 0.044 | 1.765 | -1.108 | -0.505 | 1.825 |
| H15 | -0.457 | -2.229 | 0.319 | -1.596 | -5.533 | -1.721 |
| H16 | -1.052 | -0.765 | 0.991 | -2.076 | 0.709 | 0.697 |
| H17 | -1.450 | -0.814 | -1.625 | 0.414 | 0.008 | 0.244 |
| H18 | -0.439 | 1.956 | -1.124 | 1.199 | 1.687 | 0.095 |
| H19 | -1.897 | 1.425 | -1.810 | -5.111 | 1.750 | -5.034 |
| H20 | -1.743 | 1.141 | -0.130 | 1.192 | 0.537 | -1.929 |
| H21 | 0.552 | -1.014 | -3.260 | 0.073 | 0.008 | 0.138 |
| H22 | 0.843 | 0.703 | -2.856 | 0.711 | 0.199 | -0.308 |
| H23 | -0.626 | 0.246 | -3.678 | -0.098 | -0.040 | -0.219 |

# O[C@@H]1C[C@H]1S

Energy above the relaxed shape: 0.159 eV

| atom | x (Å) | y (Å) | z (Å) | Fx (eV/Å) | Fy (eV/Å) | Fz (eV/Å) |
| --- | --- | --- | --- | --- | --- | --- |
| O1 | -1.758 | 0.248 | -0.708 | -0.426 | -0.763 | -1.320 |
| C2 | -0.735 | -0.217 | 0.086 | -0.156 | -1.824 | 0.886 |
| C3 | -0.066 | 0.810 | 0.892 | 0.044 | 0.130 | 1.458 |
| C4 | 0.666 | 0.175 | -0.240 | 0.297 | 1.310 | -1.767 |
| S5 | 2.036 | -0.846 | 0.132 | 0.317 | -0.933 | -0.512 |
| H6 | -1.792 | -0.357 | -1.479 | -0.175 | 0.738 | 0.649 |
| H7 | -0.860 | -1.259 | 0.529 | 0.086 | 1.495 | -0.541 |
| H8 | -0.394 | 1.824 | 0.769 | -0.068 | 0.178 | -0.162 |
| H9 | 0.211 | 0.558 | 1.913 | 0.046 | -0.003 | -0.259 |
| H10 | 0.765 | 0.865 | -1.122 | -0.054 | -0.935 | 0.898 |
| H11 | 1.887 | -1.751 | -0.897 | 0.089 | 0.607 | 0.671 |

# C[Si](C)(C)C/C(O)=C/c1ccccc1

Energy above the relaxed shape: 1.777 eV

| atom | x (Å) | y (Å) | z (Å) | Fx (eV/Å) | Fy (eV/Å) | Fz (eV/Å) |
| --- | --- | --- | --- | --- | --- | --- |
| C1 | 0.044 | -0.086 | -2.806 | -0.950 | -0.569 | 0.720 |
| Si2 | -0.807 | 1.408 | -2.024 | -0.725 | -0.112 | -3.701 |
| C3 | -0.667 | 2.884 | -3.284 | 0.822 | -1.480 | -1.007 |
| C4 | -2.617 | 1.094 | -1.794 | 0.280 | -3.721 | -1.638 |
| C5 | 0.061 | 1.799 | -0.528 | -0.811 | 3.872 | 2.541 |
| C6 | 0.006 | 0.829 | 0.533 | 1.797 | -3.181 | 1.914 |
| O7 | -1.228 | 0.588 | 1.157 | -0.393 | 7.332 | -8.055 |
| C8 | 1.138 | 0.081 | 0.875 | -3.373 | 1.422 | -0.875 |
| C9 | 1.136 | -1.026 | 1.780 | 0.864 | -1.420 | 1.960 |
| C10 | 0.112 | -2.023 | 1.837 | 0.681 | 0.403 | 0.549 |
| C11 | 0.134 | -3.030 | 2.800 | 0.326 | 0.181 | 0.180 |
| C12 | 1.212 | -3.057 | 3.703 | -1.401 | -3.152 | 0.928 |
| C13 | 2.240 | -2.197 | 3.629 | 1.806 | 1.935 | -0.589 |
| C14 | 2.244 | -1.149 | 2.690 | -2.955 | -1.992 | -0.423 |
| H15 | -0.429 | -0.385 | -3.746 | -0.064 | 0.082 | 0.091 |
| H16 | 1.071 | 0.150 | -3.033 | 0.472 | -0.096 | 0.118 |
| H17 | -0.036 | -0.961 | -2.104 | 0.358 | 0.735 | -0.659 |
| H18 | -1.083 | 3.764 | -2.809 | -0.242 | 0.305 | -0.335 |
| H19 | -1.178 | 2.601 | -4.301 | 0.745 | 0.717 | 2.017 |
| H20 | 0.427 | 3.085 | -3.523 | -1.276 | -0.159 | 0.280 |
| H21 | -3.107 | 0.759 | -2.783 | 0.862 | 0.612 | 1.310 |
| H22 | -2.794 | 0.239 | -1.096 | 0.156 | 0.696 | -0.382 |
| H23 | -3.132 | 1.903 | -1.452 | -1.439 | 2.302 | 1.013 |
| H24 | 1.077 | 2.143 | -0.710 | 0.120 | -0.323 | -0.076 |
| H25 | -0.456 | 2.752 | -0.061 | 0.708 | -1.323 | -1.016 |
| H26 | -1.080 | 0.019 | 1.754 | 1.556 | -6.724 | 7.144 |
| H27 | 2.035 | 0.345 | 0.400 | 1.066 | 0.394 | -0.506 |
| H28 | -0.691 | -2.024 | 1.132 | -0.287 | 0.176 | -0.431 |
| H29 | -0.653 | -3.795 | 2.838 | 0.452 | 0.467 | -0.036 |
| H30 | 1.328 | -3.912 | 4.437 | -0.506 | 1.124 | -0.910 |
| H31 | 3.097 | -2.337 | 4.282 | -0.161 | 0.153 | -0.052 |
| H32 | 3.030 | -0.485 | 2.624 | 1.513 | 1.348 | -0.078 |

# O=C=C(CO)Cc1ccccc1

Energy above the relaxed shape: 1.515 eV

| atom | x (Å) | y (Å) | z (Å) | Fx (eV/Å) | Fy (eV/Å) | Fz (eV/Å) |
| --- | --- | --- | --- | --- | --- | --- |
| O1 | 1.861 | 3.175 | -1.933 | -0.672 | -4.148 | 2.752 |
| C2 | 1.687 | 2.118 | -1.318 | 1.601 | 8.527 | -5.369 |
| C3 | 1.454 | 1.015 | -0.802 | -0.823 | -3.689 | 4.221 |
| C4 | 1.813 | -0.275 | -1.419 | 2.228 | -0.957 | -1.473 |
| O5 | 2.929 | -1.021 | -0.684 | -0.009 | 2.767 | -0.706 |
| C6 | 0.919 | 1.009 | 0.685 | -0.591 | -1.078 | -1.631 |
| C7 | -0.384 | 0.243 | 0.653 | 1.790 | -2.292 | 1.500 |
| C8 | -1.556 | 0.748 | 0.288 | -2.102 | 4.438 | -1.312 |
| C9 | -2.767 | 0.058 | 0.349 | -2.569 | 2.502 | -2.162 |
| C10 | -2.826 | -1.240 | 0.712 | -0.708 | -1.100 | 0.446 |
| C11 | -1.618 | -1.796 | 1.068 | 0.436 | -3.400 | 1.249 |
| C12 | -0.445 | -1.111 | 1.068 | 3.162 | 0.189 | 0.262 |
| H13 | 2.171 | -0.088 | -2.512 | -0.694 | -0.458 | 1.832 |
| H14 | 0.953 | -0.952 | -1.426 | 0.404 | -0.012 | 0.106 |
| H15 | 3.705 | -0.357 | -0.611 | -2.016 | -1.601 | -0.272 |
| H16 | 1.639 | 0.457 | 1.293 | -0.045 | 0.404 | 0.039 |
| H17 | 0.691 | 1.999 | 1.047 | 0.448 | 0.355 | 0.090 |
| H18 | -1.566 | 1.873 | -0.031 | -0.195 | -2.141 | 0.459 |
| H19 | -3.728 | 0.575 | -0.082 | 1.986 | -0.891 | 1.141 |
| H20 | -3.763 | -1.815 | 0.767 | 0.621 | 0.424 | -0.141 |
| H21 | -1.548 | -2.875 | 1.415 | -0.340 | 1.425 | -0.527 |
| H22 | 0.551 | -1.613 | 1.381 | -1.914 | 0.734 | -0.508 |

# O=[N+]([O-])c1ccc([SiH2]OCO)cc1

Energy above the relaxed shape: 5.834 eV

| atom | x (Å) | y (Å) | z (Å) | Fx (eV/Å) | Fy (eV/Å) | Fz (eV/Å) |
| --- | --- | --- | --- | --- | --- | --- |
| O1 | -2.838 | -3.453 | -0.021 | -10.121 | 0.012 | -3.931 |
| N2 | -1.846 | -3.328 | 0.416 | 14.339 | -4.793 | 5.139 |
| O3 | -1.116 | -4.501 | 0.975 | -2.675 | 4.197 | -1.354 |
| C4 | -0.843 | -2.245 | 0.155 | -0.379 | 0.713 | 1.212 |
| C5 | -1.450 | -1.117 | -0.449 | -0.870 | -2.044 | 0.554 |
| C6 | -0.703 | 0.000 | -0.681 | 1.539 | -0.846 | -0.063 |
| C7 | 0.711 | -0.122 | -0.347 | -2.177 | 4.611 | -2.531 |
| Si8 | 1.735 | 1.422 | -0.786 | 0.156 | -0.406 | 6.136 |
| O9 | 1.281 | 2.582 | 0.505 | 12.995 | -4.718 | -5.014 |
| C10 | 0.246 | 3.045 | 0.910 | -9.914 | -11.455 | -4.956 |
| O11 | -0.597 | 3.195 | -0.182 | -1.122 | 4.485 | -2.851 |
| C12 | 1.233 | -1.156 | 0.279 | 1.440 | -3.333 | 1.527 |
| C13 | 0.483 | -2.300 | 0.641 | -2.278 | 2.339 | -2.341 |
| H14 | -2.514 | -1.378 | -0.656 | 0.777 | 1.261 | -0.228 |
| H15 | -1.097 | 0.851 | -1.212 | 0.043 | 0.206 | 0.190 |
| H16 | 3.226 | 1.130 | -0.565 | -1.053 | 0.327 | -0.175 |
| H17 | 1.456 | 1.972 | -1.966 | -0.698 | 1.342 | -3.139 |
| H18 | -0.309 | 2.172 | 1.334 | -0.394 | 0.827 | 1.426 |
| H19 | 0.307 | 3.743 | 1.429 | 0.887 | 11.367 | 8.307 |
| H20 | -0.280 | 4.072 | -0.623 | -1.118 | -2.316 | 0.755 |
| H21 | 2.308 | -1.185 | 0.434 | -0.105 | 0.013 | 0.255 |
| H22 | 0.892 | -3.144 | 1.050 | 0.728 | -1.790 | 1.080 |

# FC(F)(F)O/C(=C/c1ccncc1)C1CC1

Energy above the relaxed shape: 7.621 eV

| atom | x (Å) | y (Å) | z (Å) | Fx (eV/Å) | Fy (eV/Å) | Fz (eV/Å) |
| --- | --- | --- | --- | --- | --- | --- |
| F1 | 0.569 | -3.477 | -2.754 | 2.634 | -0.549 | -0.976 |
| C2 | 0.100 | -2.493 | -2.073 | 5.562 | -3.330 | 6.974 |
| F3 | -0.366 | -3.204 | -0.860 | 1.510 | 1.671 | -1.009 |
| F4 | -0.864 | -2.118 | -2.572 | -11.379 | 3.643 | -5.849 |
| O5 | 0.857 | -1.358 | -1.846 | 2.755 | -3.514 | -0.492 |
| C6 | 0.514 | -0.703 | -0.718 | -1.682 | 5.923 | -0.558 |
| C7 | -0.542 | 0.215 | -0.962 | 5.359 | -2.039 | 11.867 |
| C8 | -1.230 | 0.910 | 0.168 | -0.116 | 6.175 | -6.075 |
| C9 | -1.215 | 0.887 | 1.476 | -0.780 | -0.374 | -0.417 |
| C10 | -1.906 | 1.853 | 2.267 | 2.326 | -2.883 | -2.334 |
| N11 | -2.411 | 2.934 | 1.951 | -1.448 | 3.947 | -4.387 |
| C12 | -2.315 | 3.179 | 0.492 | -0.337 | 1.409 | 2.587 |
| C13 | -1.760 | 2.353 | -0.363 | 0.638 | -4.599 | -2.616 |
| C14 | 1.554 | -0.379 | 0.289 | -1.898 | -1.628 | -0.128 |
| C15 | 3.026 | -0.714 | 0.051 | -10.041 | -9.256 | -7.050 |
| C16 | 2.083 | -1.664 | 0.875 | 1.773 | 3.095 | 2.047 |
| H17 | -1.009 | 0.148 | -1.735 | -5.316 | -0.616 | -8.975 |
| H18 | -0.837 | -0.039 | 1.717 | 0.719 | -1.760 | 2.449 |
| H19 | -1.831 | 1.598 | 3.203 | -0.275 | -0.909 | 5.536 |
| H20 | -2.562 | 4.149 | 0.075 | -0.567 | 0.095 | 0.802 |
| H21 | -1.836 | 2.540 | -1.542 | 0.472 | -0.317 | 2.854 |
| H22 | 1.125 | 0.283 | 1.055 | 0.923 | 0.129 | -0.732 |
| H23 | 3.029 | -1.068 | -1.100 | 0.892 | 0.994 | 2.956 |
| H24 | 3.574 | -0.093 | 0.392 | 7.549 | 7.223 | 4.381 |
| H25 | 2.086 | -1.339 | 1.967 | 0.397 | -2.044 | -1.200 |
| H26 | 1.678 | -2.559 | 0.451 | 0.327 | -0.484 | 0.343 |